Computed reaction enthalpies from bond strengths (gas phase, 298.15 K, bond dissociation enthalpies in kcal/mol, from a machine-learned potential, ±0.5 kcal/mol)

OCCPCCF + hydrogen peroxide, OO → OPCCF + ethylene glycol, OCCO
Broken: P-C in OCCPCCF 72.2, O-O in hydrogen peroxide, OO 50.1
Formed: P-O in OPCCF 95.3, C-O in ethylene glycol, OCCO 95.7
ΔH = 122.3 - 191.0 = -68.7 kcal/mol